## Computed conformers of CCSc1nc(C)sc1[N+](=O)[O-] (gas phase, atoms numbered as in the SMILES, hydrogens last, machine-learned potential, ±0.1 kcal/mol)

conformer: shape | energy above the lowest (kcal/mol)
1: C1-C2-S3-C4 78°; C2-S3-C4-N5 4°; S8-C9-N10-O11 178° | 0.00
2: C1-C2-S3-C4 78°; C2-S3-C4-N5 5°; S8-C9-N10-O11 179° | 0.04
3: C1-C2-S3-C4 180°; C2-S3-C4-N5 0°; S8-C9-N10-O11 -180° | 0.46
4: C1-C2-S3-C4 178°; C2-S3-C4-N5 0°; S8-C9-N10-O11 -180° | 0.47